# Heats of reaction, calculated (gas phase, 298.15 K, ±0.03 eV)

reaction: reaction enthalpy (eV); Gibbs energy of reaction (eV); log10 K
- CCCC#CCC(C)=O + chlorine, ClCl → CCC(Cl)C#CCC(C)=O + hydrogen chloride, Cl: -1.208; -1.180; 20.0
- CCCC#CCC1CC1 + methane, C → ethane, CC + CCC#CCC1CC1: 0.147; 0.088; -1.5
- CCCC#CCCN + methane, C → ethane, CC + CCC#CCCN: 0.132; 0.084; -1.4
- CCCC#CC[N+](=O)[O-] + methane, C → ethane, CC + CCC#CC[N+](=O)[O-]: 0.137; 0.086; -1.4
- CN(C)CC#CCCN + methane, C → CC#CCN(C)C + ethylamine, CCN: 0.144; 0.025; -0.4
- CN(C)CC#CCS + methane, C → CC#CCS + trimethylamine, CN(C)C: 0.117; 0.035; -0.6
- COC(=O)CC#CCN + chlorine, ClCl → NCC#CCC(=O)OCCl + hydrogen chloride, Cl: -1.147; -1.121; 19.0
- COC(=O)CC#CCO + hydrogen, [H][H] → COC(=O)CC=CCO: -1.864; -1.389; 23.5
- COC(=O)CC#CCS + chlorine, ClCl → COC(=O)C(Cl)C#CCS + hydrogen chloride, Cl: -0.975; -0.951; 16.1
- COCC#CCBr + ammonia, N → COCC#CCN + hydrogen bromide, Br: 0.147; 0.167; -2.8
- COCC#CCC(N)=O + hydrogen, [H][H] → COCC=CCC(N)=O: -1.773; -1.342; 22.7
- COCC#CCC1CC1 + hydrogen, [H][H] → COCC=CCC1CC1: -1.739; -1.357; 22.9